# Bond lengths and angles, computed (gas phase, atoms numbered as in the SMILES, hydrogens last)

## C=Cc1nc2ccc(C(C)=O)cc2[nH]1

bond: length (Å)
C1=C2: 1.336
C2-C3: 1.452
C3:N4: 1.315
N4:C5: 1.380
C5:C6: 1.395
C6:C7: 1.384
C7:C8: 1.410
C8-C9: 1.493
C9-C10: 1.508
C9=O11: 1.216
C8:C12: 1.393
C12:C13: 1.385
C13:N14: 1.377
N14:C3: 1.371
C13:C5: 1.408

angle: value (degrees)
C1-C2-C3: 125.2
C2-C3-N4: 123.3
C2-C3-N14: 123.9
N4-C3-N14: 112.8
C3-N4-C5: 105.0
N4-C5-C6: 129.8
N4-C5-C13: 110.4
C6-C5-C13: 119.9
C5-C6-C7: 117.8
C6-C7-C8: 121.8
C7-C8-C9: 121.8
C7-C8-C12: 120.9
C9-C8-C12: 117.3
C8-C9-C10: 118.7

## O=C(Nc1cccc2ncoc12)n1cnnn1

bond: length (Å)
O1=C2: 1.204
C2-N3: 1.347
N3-C4: 1.403
C4:C5: 1.392
C5:C6: 1.404
C6:C7: 1.387
C7:C8: 1.392
C8:N9: 1.400
N9:C10: 1.283
C10:O11: 1.369
O11:C12: 1.367
C2-N13: 1.434
N13:C14: 1.346
C14:N15: 1.308
N15:N16: 1.367
N16:N17: 1.283
C12:C4: 1.388
N17:N13: 1.352
C12:C8: 1.384

angle: value (degrees)
O1-C2-N3: 129.2
O1-C2-N13: 119.5
N3-C2-N13: 111.4
C2-N3-C4: 126.0
N3-C4-C5: 126.3
N3-C4-C12: 117.9
C5-C4-C12: 115.7
C4-C5-C6: 120.5
C5-C6-C7: 122.9
C6-C7-C8: 116.5
C7-C8-N9: 131.7
C7-C8-C12: 120.2
N9-C8-C12: 108.1
C8-N9-C10: 103.9

## CC(=O)N[C@@H](N)C(=O)OCN(C)C

bond: length (Å)
C1-C2: 1.507
C2=O3: 1.221
C2-N4: 1.356
N4-C5: 1.439
C5-N6: 1.456
C5-C7: 1.520
C7=O8: 1.204
C7-O9: 1.335
O9-C10: 1.482
C10-N11: 1.406
N11-C12: 1.452
N11-C13: 1.455

angle: value (degrees)
C1-C2-O3: 122.3
C1-C2-N4: 116.1
O3-C2-N4: 121.6
C2-N4-C5: 119.7
N4-C5-N6: 111.0
N4-C5-C7: 112.1
N6-C5-C7: 106.9
C5-C7-O8: 121.3
C5-C7-O9: 113.4
O8-C7-O9: 125.3
C7-O9-C10: 116.7
O9-C10-N11: 113.3
C10-N11-C12: 114.0
C10-N11-C13: 114.5

## c1ncc(COC2CCCCC2)cn1

bond: length (Å)
C1:N2: 1.331
N2:C3: 1.336
C3:C4: 1.387
C4-C5: 1.507
C5-O6: 1.410
O6-C7: 1.427
C7-C8: 1.516
C8-C9: 1.526
C9-C10: 1.525
C10-C11: 1.525
C11-C12: 1.527
C4:C13: 1.392
C13:N14: 1.333
N14:C1: 1.335
C12-C7: 1.521

angle: value (degrees)
N2-C1-N14: 127.1
C1-N2-C3: 115.7
N2-C3-C4: 122.9
C3-C4-C5: 122.8
C3-C4-C13: 115.8
C5-C4-C13: 121.4
C4-C5-O6: 112.2
C5-O6-C7: 113.5
O6-C7-C8: 107.6
O6-C7-C12: 111.1
C8-C7-C12: 111.0
C7-C8-C9: 110.9
C8-C9-C10: 111.3
C9-C10-C11: 111.0